## Computed enthalpies of homolysis (gas phase, 298.15 K, ±2 kJ/mol)

### Cc1ccc(C2COCO2)cc1

bond  radicals formed                               enthalpy of homolysis (kJ/mol)
C-C   methyl radical ([CH3]) + [c]1ccc(C2COCO2)cc1  432.9
C-C   Cc1cc[c]cc1 + [CH]1COCO1                      417.5
C-H   [CH2]c1ccc(C2COCO2)cc1 + hydrogen atom ([H])  374.2
C-H   Cc1[c]cc(C2COCO2)cc1 + hydrogen atom ([H])    470.4
C-H   Cc1c[c]c(C2COCO2)cc1 + hydrogen atom ([H])    470.9
C-H   Cc1ccc([C]2COCO2)cc1 + hydrogen atom ([H])    347.1
C-H   Cc1ccc(C2[CH]OCO2)cc1 + hydrogen atom ([H])   404.4
C-H   Cc1ccc(C2CO[CH]O2)cc1 + hydrogen atom ([H])   390.6

### CN(C)c1cnccc1F

bond  radicals formed                           enthalpy of homolysis (kJ/mol)
C-N   methyl radical ([CH3]) + C[N]c1cnccc1F    288.1
C-N   C[N]C + Fc1[c]cncc1                       390.0
C-F   CN(C)c1[c]ccnc1 + fluorine atom ([F])     506.2
C-H   [CH2]N(C)c1cnccc1F + hydrogen atom ([H])  375.9
C-H   CN(C)c1[c]nccc1F + hydrogen atom ([H])    434.0
C-H   CN(C)c1cn[c]cc1F + hydrogen atom ([H])    443.6
C-H   CN(C)c1cnc[c]c1F + hydrogen atom ([H])    472.1

### BrC1C=C1

bond  radicals formed                   enthalpy of homolysis (kJ/mol)
C-Br  bromine atom ([Br]) + [CH]1C=C1   310.0
C-H   Br[C]1C=C1 + hydrogen atom ([H])  414.6
C-H   BrC1[C]=C1 + hydrogen atom ([H])  462.1

### CC#CC=CC=C=O

bond  radicals formed                         enthalpy of homolysis (kJ/mol)
C-C   methyl radical ([CH3]) + [C]#CC=CC=C=O  492.2
C-C   [C]#CC + [CH]=CC=C=O                    589.6
C-C   [CH]=CC#CC + [CH]=C=O                   465.4
C-H   [CH2]C#CC=CC=C=O + hydrogen atom ([H])  360.3
C-H   CC#C[C]=CC=C=O + hydrogen atom ([H])    433.3
C-H   CC#CC=[C]C=C=O + hydrogen atom ([H])    455.4
C-H   CC#CC=C[C]=C=O + hydrogen atom ([H])    396.6

### CC(=O)Oc1ccc2ccc(Cl)nc2c1

bond  radicals formed                                      enthalpy of homolysis (kJ/mol)
C-C   methyl radical ([CH3]) + O=[C]Oc1ccc2ccc(Cl)nc2c1    391.6
C-O   acetyl radical (C[C]=O) + [O]c1ccc2ccc(Cl)nc2c1      319.5
C-O   CC([O])=O + Clc1ccc2cc[c]cc2n1                       419.1
C-Cl  CC(=O)Oc1ccc2cc[c]nc2c1 + chlorine atom ([Cl])       386.8
C-H   [CH2]C(=O)Oc1ccc2ccc(Cl)nc2c1 + hydrogen atom ([H])  412.3
C-H   CC(=O)Oc1[c]cc2ccc(Cl)nc2c1 + hydrogen atom ([H])    478.0
C-H   CC(=O)Oc1c[c]c2ccc(Cl)nc2c1 + hydrogen atom ([H])    474.5
C-H   CC(=O)Oc1ccc2[c]cc(Cl)nc2c1 + hydrogen atom ([H])    472.9
C-H   CC(=O)Oc1ccc2c[c]c(Cl)nc2c1 + hydrogen atom ([H])    480.2
C-H   CC(=O)Oc1[c]c2nc(Cl)ccc2cc1 + hydrogen atom ([H])    491.3

### C=CSC(C=C)c1ccc(C(F)(F)F)cc1

bond  radicals formed                                        enthalpy of homolysis (kJ/mol)
C-S   vinyl radical ([CH]=C) + C=CC([S])c1ccc(C(F)(F)F)cc1   361.2
C-S   C=C[S] + C=C[CH]c1ccc(C(F)(F)F)cc1                     191.4
C-C   C=CS[CH]c1ccc(C(F)(F)F)cc1 + vinyl radical ([CH]=C)    348.4
C-C   C=C[CH]SC=C + FC(F)(F)c1cc[c]cc1                       353.6
C-C   C=CSC(C=C)c1cc[c]cc1 + F[C](F)F                        463.0
C-F   C=CSC(C=C)c1ccc([C](F)F)cc1 + fluorine atom ([F])      497.9
C-H   [CH]=CSC(C=C)c1ccc(C(F)(F)F)cc1 + hydrogen atom ([H])  464.2
C-H   C=[C]SC(C=C)c1ccc(C(F)(F)F)cc1 + hydrogen atom ([H])   432.9
C-H   C=CS[C](C=C)c1ccc(C(F)(F)F)cc1 + hydrogen atom ([H])   323.7
C-H   C=[C]C(SC=C)c1ccc(C(F)(F)F)cc1 + hydrogen atom ([H])   449.8
C-H   [CH]=CC(SC=C)c1ccc(C(F)(F)F)cc1 + hydrogen atom ([H])  467.0
C-H   C=CSC(C=C)c1[c]cc(C(F)(F)F)cc1 + hydrogen atom ([H])   474.9
C-H   C=CSC(C=C)c1c[c]c(C(F)(F)F)cc1 + hydrogen atom ([H])   477.3

### Brc1cocc1C1CC1

bond  radicals formed                          enthalpy of homolysis (kJ/mol)
C-Br  bromine atom ([Br]) + [c]1cocc1C1CC1     362.7
C-C   Brc1[c]coc1 + [CH]1CC1                   508.0
C-H   Brc1[c]occ1C1CC1 + hydrogen atom ([H])   506.7
C-H   Brc1co[c]c1C1CC1 + hydrogen atom ([H])   501.4
C-H   Brc1cocc1[C]1CC1 + hydrogen atom ([H])   415.6
C-H   Brc1cocc1C1[CH]C1 + hydrogen atom ([H])  457.2

### FC(F)(F)C1CSCN1

bond  radicals formed                           enthalpy of homolysis (kJ/mol)
C-F   fluorine atom ([F]) + F[C](F)C1CSCN1      531.5
C-C   F[C](F)F + [CH]1CSCN1                     388.9
C-H   FC(F)(F)[C]1CSCN1 + hydrogen atom ([H])   388.1
C-H   FC(F)(F)C1[CH]SCN1 + hydrogen atom ([H])  379.7
C-H   FC(F)(F)C1CS[CH]N1 + hydrogen atom ([H])  378.7
N-H   FC(F)(F)C1CSC[N]1 + hydrogen atom ([H])   398.1